Bonds broken and formed, calculated (gas phase, 298.15 K, bond dissociation enthalpies in kcal/mol, ±0.5 kcal/mol)

[SiH3]OCc1cccs1 + F → FCO[SiH3] + c1ccsc1: ΔH 6.8 kcal/mol
  broken: C-C in [SiH3]OCc1cccs1 104.4, F-H in F 136.3
  formed: C-F in FCO[SiH3] 116.0, C-H in c1ccsc1 117.9